Geometry (computed, isolated molecules, Å, at the energy minimum):

17
C5H7NO4
C 1.711 1.669 1.071
H -2.458 -0.940 -0.904
H 0.037 2.273 0.400
O 0.198 -2.541 -1.175
H 0.734 -1.187 0.087
H 1.685 -0.245 1.992
H 0.195 0.694 2.226
O -1.323 1.180 0.156
H -1.528 -0.133 -2.118
N 0.347 -0.313 0.414
H -1.378 -2.592 -2.406
C -0.787 0.115 -0.151
C 0.968 0.409 1.511
C -1.429 -0.746 -1.218
C -0.816 -2.058 -1.623
O 0.963 2.589 0.459
O 2.882 1.829 1.280
SMILES: O=CCC(=O)NCC(=O)O

30
C11H15NO3
C 2.073 -1.776 1.926
C 0.488 -1.002 -1.762
C -1.553 1.017 0.240
H -2.142 4.156 -0.874
H -0.528 0.529 2.079
H -0.418 -1.581 -1.961
H 2.174 -2.843 -1.658
H 2.251 -1.968 2.978
H 2.558 -0.856 1.609
O 0.658 -1.660 1.793
H 2.448 -2.597 1.318
N 1.006 -1.244 -0.421
C -1.303 -1.323 0.550
C -0.889 1.310 1.427
O -1.817 -0.248 -0.206
H 2.432 -0.733 -2.616
H 0.245 0.056 -1.882
H 1.205 -1.287 -3.769
H -0.170 2.871 2.700
H -1.655 -1.290 1.581
H -2.516 1.785 -1.504
O 1.945 -2.746 -2.587
H -1.699 -2.220 0.076
H -0.964 4.704 1.241
C 1.568 -1.392 -2.748
C 0.211 -1.389 0.549
C -2.002 2.044 -0.590
C -1.791 3.365 -0.227
C -1.130 3.674 0.960
C -0.685 2.645 1.777
SMILES: CO/C(COc1ccccc1)=N/CCO

46
C14H23ClO5S2Si
H -2.570 -0.072 1.554
H -4.491 -0.945 -0.606
H -0.989 3.518 3.327
H -3.039 1.245 2.646
Cl -0.123 -0.408 -3.316
C 0.563 -3.211 -1.808
O -0.448 -1.393 1.183
H 1.590 -2.876 -1.795
C -0.143 0.113 -0.595
C -0.498 3.243 2.392
O -2.174 -3.083 -2.488
H 0.550 3.538 2.467
O 4.783 0.164 -1.354
H 5.767 1.868 -0.201
O 4.826 2.085 -0.199
H 2.432 0.633 -2.899
O -2.621 -1.664 -0.809
H 1.137 0.721 3.639
C -2.443 0.988 1.768
H -4.416 -2.618 -1.232
C -3.976 -1.625 -1.275
H -0.089 -0.545 3.519
H 2.368 -0.654 -1.716
C -0.408 -2.451 -0.993
H -0.956 3.829 1.592
S 2.089 1.011 0.812
H 0.270 1.529 -2.120
H -0.406 0.920 4.458
H 0.203 2.138 -0.027
H 0.195 -3.622 -2.736
C 0.115 -1.320 -0.113
C 4.203 1.093 -0.858
C 0.327 1.154 0.446
C 0.066 0.530 3.554
C 2.706 1.296 -0.883
Si -0.650 1.404 2.072
H 1.195 -1.475 -0.039
H -4.010 -1.263 -2.299
H -1.218 0.240 -0.727
S 0.031 -4.102 -0.324
C -1.815 -2.447 -1.533
H -0.211 -2.258 1.534
H 2.510 2.343 -1.124
C 0.543 0.496 -1.909
H -2.837 1.562 0.927
C 2.059 0.371 -1.908
SMILES: COC(=O)[C@]1([C@H](O)[C@H]2[C@@H]([Si](C)(C)C)S[C@@H](C(=O)O)C[C@H]2Cl)CS1

46
C14H23ClO5S2Si
H 0.705 -4.131 -0.666
C 2.819 -1.690 -1.202
C -2.244 -0.138 1.707
S -1.750 -1.841 -0.414
H 1.021 1.725 -1.631
C -0.002 3.322 0.299
H -0.871 1.462 1.933
H -0.847 0.765 -0.440
H 0.881 -0.095 -3.368
H 1.957 0.481 0.691
C 0.644 -3.686 -1.660
H 0.941 -1.720 -4.055
H 1.381 -4.179 -2.298
H -2.858 0.488 1.057
Si 1.001 -1.850 -1.601
C -1.895 -2.607 2.242
C 0.522 -1.115 -3.249
C -0.164 0.272 0.263
C -1.197 4.102 -1.559
H 1.033 3.403 2.723
H -0.563 -1.120 -3.368
C 1.175 1.025 0.159
S 2.683 3.319 0.876
H -2.616 -0.033 2.726
O -1.057 -3.444 2.054
H 3.166 -0.661 -1.169
Cl 0.191 -0.355 2.918
O 1.581 1.074 -1.194
H 0.335 -1.778 0.695
H -1.195 3.934 -2.630
H 3.392 -2.218 -1.967
H -2.153 3.826 -1.125
H 1.957 1.813 2.692
C -0.828 0.416 1.638
O -0.684 4.011 1.011
C 1.111 2.422 0.762
C 1.574 2.664 2.149
H -0.347 -3.906 -2.056
C -0.070 -1.206 -0.149
O -0.156 3.259 -1.037
H 3.037 -2.173 -0.248
O -2.552 -2.477 3.415
H -3.486 -1.777 1.157
H -2.180 -3.140 4.009
H -0.980 5.140 -1.328
C -2.413 -1.587 1.239
SMILES: COC(=O)[C@]1([C@H](O)[C@@H]2[C@H](Cl)C[C@H](C(=O)O)S[C@H]2[Si](C)(C)C)CS1

46
C14H23ClO5S2Si
H 1.335 -4.264 -0.051
H -0.180 0.872 2.824
C -2.996 0.209 -1.611
H -5.341 -0.044 -0.483
O 1.935 0.530 3.921
H -6.080 1.053 -1.686
C 1.002 -0.329 0.626
H 0.147 -3.408 -1.038
Cl -2.464 1.714 1.096
H -1.179 -1.507 -1.696
H 3.853 1.741 4.165
O -4.071 0.969 -1.772
C 3.209 -2.224 1.163
H 2.785 -2.389 2.155
H 0.394 0.804 -1.719
H 0.940 -0.619 1.681
C 2.262 1.462 3.232
C -0.466 0.235 -1.355
O -3.037 -0.953 -1.266
H 3.362 -0.657 -1.659
C -0.003 1.735 2.183
C 1.503 1.956 2.026
H -0.439 2.601 2.679
O -0.338 -1.068 -1.885
H 0.058 -3.340 0.725
H -1.132 -0.548 0.530
C -0.386 0.171 0.180
C -1.707 0.907 -1.923
H 1.743 3.004 1.855
H -5.437 -0.539 -2.185
C -0.689 1.531 0.842
H -0.420 2.347 0.174
C 2.709 -1.528 -1.735
C -1.716 2.367 -2.183
H 3.923 -1.403 1.238
S 2.177 1.052 0.583
H 3.339 -2.378 -2.007
H -0.815 2.909 -1.930
C 0.739 -3.353 -0.128
C -5.315 0.306 -1.512
H 3.759 -3.124 0.883
S -1.580 1.370 -3.682
H 1.992 -1.362 -2.535
O 3.391 2.165 3.430
H -2.647 2.896 -2.045
Si 1.875 -1.869 -0.103
SMILES: COC(=O)[C@]1([C@H](O)[C@@H]2[C@@H](Cl)C[C@@H](C(=O)O)S[C@@H]2[Si](C)(C)C)CS1

23
C8H11NO3
H -1.068 -0.973 -3.714
C 0.861 -0.483 0.817
H 2.377 0.077 2.169
C -1.273 2.056 -2.021
O 0.277 0.084 4.291
H 0.992 1.179 2.190
C -0.231 -0.171 -1.344
N 0.877 -1.905 3.384
C 0.743 -0.559 3.371
H -0.366 2.632 -1.838
C -0.955 0.627 -2.345
H 0.502 -1.828 -0.918
H -1.806 2.515 -2.850
H -1.841 0.624 -4.254
C 1.287 0.137 2.126
C -1.307 0.058 -3.505
C 0.160 0.334 -0.131
O 1.135 -1.677 0.589
H 0.461 -2.403 4.150
H 1.110 -2.386 2.531
H -1.897 2.130 -1.130
H -0.063 1.357 0.120
O 0.022 -1.425 -1.686
SMILES: C=C(C)/C(O)=C/C(=O)CC(N)=O